Conformers, calculated (isolated molecules, atoms numbered as in the SMILES, hydrogens last, ±0.4 kJ/mol)

COC/C=C(\C)c1ccc(C(F)(F)F)cc1:

conformer: shape, ΔE (kJ/mol)
- 1: C1-O2-C3-C4 -72°; O2-C3-C4-C5 126°; C4-C5-C7-C8 35°; C9-C10-C11-F12 96°, 0.00
- 2: C1-O2-C3-C4 176°; O2-C3-C4-C5 138°; C4-C5-C7-C8 33°; C9-C10-C11-F12 -146°, 0.26
- 3: C1-O2-C3-C4 179°; O2-C3-C4-C5 73°; C4-C5-C7-C8 -33°; C9-C10-C11-F12 62°, 1.72
- 4: C1-O2-C3-C4 -65°; O2-C3-C4-C5 -63°; C4-C5-C7-C8 33°; C9-C10-C11-F12 -178°, 1.75
- 5: C1-O2-C3-C4 178°; O2-C3-C4-C5 123°; C4-C5-C7-C8 144°; C9-C10-C11-F12 85°, 1.92

COC/C=C(\C)c1ccc(Cl)cc1:

- 1: C1-O2-C3-C4 -71°; O2-C3-C4-C5 126°; C4-C5-C7-C8 34°, 0.00
- 2: C1-O2-C3-C4 -177°; O2-C3-C4-C5 -137°; C4-C5-C7-C8 147°, 0.54
- 3: C1-O2-C3-C4 -179°; O2-C3-C4-C5 -75°; C4-C5-C7-C8 32°, 1.81
- 4: C1-O2-C3-C4 178°; O2-C3-C4-C5 122°; C4-C5-C7-C8 -35°, 2.20
- 5: C1-O2-C3-C4 -65°; O2-C3-C4-C5 -65°; C4-C5-C7-C8 148°, 2.46

COC/C=C(\C)c1ccc(OC)cc1:

- 1: C1-O2-C3-C4 -71°; O2-C3-C4-C5 126°; C4-C5-C7-C8 31°; C9-C10-O11-C12 179°, 0.00
- 2: C1-O2-C3-C4 -71°; O2-C3-C4-C5 123°; C4-C5-C7-C8 34°; C9-C10-O11-C12 -1°, 0.14
- 3: C1-O2-C3-C4 71°; O2-C3-C4-C5 -114°; C4-C5-C7-C8 35°; C9-C10-O11-C12 -1°, 0.38
- 4: C1-O2-C3-C4 -176°; O2-C3-C4-C5 -137°; C4-C5-C7-C8 150°; C9-C10-O11-C12 0°, 1.24
- 5: C1-O2-C3-C4 177°; O2-C3-C4-C5 135°; C4-C5-C7-C8 35°; C9-C10-O11-C12 -2°, 1.35

COc1ccc(/C(C)=C\C(F)(F)F)cc1:

- 1: C1-O2-C3-C4 1°; C5-C6-C7-C8 123°; C7-C9-C10-F11 87°, 0.00
- 2: C1-O2-C3-C4 180°; C5-C6-C7-C8 125°; C7-C9-C10-F11 88°, 0.64

COc1ccc(/C(C)=C/C2CC2)cc1:

- 1: C1-O2-C3-C4 2°; C5-C6-C7-C8 147°; C7-C9-C10-C11 137°, 0.00
- 2: C1-O2-C3-C4 179°; C5-C6-C7-C8 -148°; C7-C9-C10-C11 39°, 10.22

COc1ccc(/C(C)=C\C2CC2)cc1:

- 1: C1-O2-C3-C4 -1°; C5-C6-C7-C8 -131°; C7-C9-C10-C11 156°, 0.00
- 2: C1-O2-C3-C4 -1°; C5-C6-C7-C8 47°; C7-C9-C10-C11 156°, 0.00
- 3: C1-O2-C3-C4 1°; C5-C6-C7-C8 132°; C7-C9-C10-C11 -114°, 6.26
- 4: C1-O2-C3-C4 -179°; C5-C6-C7-C8 131°; C7-C9-C10-C11 -115°, 6.28